Effects of one substituent, calculated (gas phase, 298.15 K, ±0.02 eV)

Bond dissociation enthalpy

| substituent | molecule | product | bond dissociation enthalpy (eV) |
| --- | --- | --- | --- |
| dimethylamino | CSc1cc(N(C)C)n[nH]1 | CSC1=CC(N(C)C)=N[N]1 + [H] | 3.756 |
| amino | CSc1cc(N)n[nH]1 | CSC1=CC(N)=N[N]1 + [H] | 3.866 |
| acetamido | CSc1cc(NC(C)=O)n[nH]1 | CSC1=CC(NC(C)=O)=N[N]1 + [H] | 3.950 |
| methoxy | COc1cc(SC)[nH]n1 | COC1=N[N]C(SC)=C1 + [H] | 3.997 |
| cyclopropyl | CSc1cc(C2CC2)n[nH]1 | CSC1=CC(C2CC2)=N[N]1 + [H] | 4.097 |
| acetoxy | CSc1cc(OC(C)=O)n[nH]1 | CSC1=CC(OC(C)=O)=N[N]1 + [H] | 4.105 |
| chloro | CSc1cc(Cl)n[nH]1 | CSC1=CC(Cl)=N[N]1 + [H] | 4.146 |
| methyl | CSc1cc(C)n[nH]1 | CSC1=CC(C)=N[N]1 + [H] | 4.146 |
| bromo | CSc1cc(Br)n[nH]1 | CSC1=CC(Br)=N[N]1 + [H] | 4.151 |
| carbamoyl | CSc1cc(C(N)=O)n[nH]1 | CSC1=CC(C(N)=O)=N[N]1 + [H] | 4.190 |
| H | CSc1ccn[nH]1 | CSC1=CC=N[N]1 + [H] | 4.219 |
| carboxy | CSc1cc(C(=O)O)n[nH]1 | CSC1=CC(C(=O)O)=N[N]1 + [H] | 4.229 |

| substituent | molecule | product | bond dissociation enthalpy (eV) |
| --- | --- | --- | --- |
| fluoro | NCCC(=O)C(=O)CF | NC[CH]C(=O)C(=O)CF + [H] | 3.972 |
| H | CC(=O)C(=O)CCN | CC(=O)C(=O)[CH]CN + [H] | 3.985 |
| benzyl | NCCC(=O)C(=O)CCc1ccccc1 | NC[CH]C(=O)C(=O)CCc1ccccc1 + [H] | 3.987 |
| isopropenyl | C=C(C)CC(=O)C(=O)CCN | C=C(C)CC(=O)C(=O)[CH]CN + [H] | 3.991 |
| tert-butyl | CC(C)(C)CC(=O)C(=O)CCN | CC(C)(C)CC(=O)C(=O)[CH]CN + [H] | 3.994 |
| 4-aminophenyl | NCCC(=O)C(=O)Cc1ccc(N)cc1 | NC[CH]C(=O)C(=O)Cc1ccc(N)cc1 + [H] | 4.044 |
| dihydroxyboryl | NCCC(=O)C(=O)CB(O)O | NC[CH]C(=O)C(=O)CB(O)O + [H] | 4.259 |

Deprotonation enthalpy

| substituent | molecule | product | deprotonation enthalpy (eV) |
| --- | --- | --- | --- |
| nitro | COCC(=O)NC[N+](=O)[O-] | COCC(=O)N[CH-][N+](=O)[O-] | 14.960 |
| formyl | COCC(=O)NCC=O | COCC(=O)N[CH-]C=O | 15.182 |
| acetyl | COCC(=O)NCC(C)=O | COCC(=O)N[CH-]C(C)=O | 15.296 |
| carboxy | COCC(=O)NCC(=O)O | COCC(=O)N[CH-]C(=O)O | 15.446 |
| methoxycarbonyl | COCC(=O)NCC(=O)OC | COCC(=O)N[CH-]C(=O)OC | 15.595 |
| methylsulfonyl | COCC(=O)NCS(C)(=O)=O | COCC(=O)N[CH-]S(C)(=O)=O | 15.599 |
| cyano | COCC(=O)NCC#N | COCC(=O)N[CH-]C#N | 15.602 |
| carbamoyl | COCC(=O)NCC(N)=O | COCC(=O)N[CH-]C(N)=O | 15.759 |